## Heats of reaction, computed (isolated molecules, 298.15 K, ±0.02 eV)

reaction	type	ΔH (eV)
COCC(=O)OCO + C → CC(=O)OCO + COC	exchange of groups with methane	0.073
COCC(=O)OCO + O → COCC(=O)O + OCO	hydrolysis of the C(=O)-O bond	0.150